Calculated geometry of CS[C@]12NSC[C@H]1O[C@H](OCc1ccc3ncsc3c1)S2, C13H14N2O2S4 (isolated molecules, Å, at the energy minimum):

35
CS[C@]12NSC[C@H]1O[C@H](OCc1ccc3ncsc3c1)S2 C13H14N2O2S4
C 3.9963 3.3278 0.9436
S 2.7115 2.3233 1.7016
C 1.3059 2.8321 0.6952
N 1.1315 4.2819 0.6794
S 0.4183 4.7332 2.1728
C -0.4642 3.1438 2.4161
C 0.0296 2.2193 1.3170
O -0.9337 2.2038 0.2673
C -0.3745 1.5990 -0.8592
O -0.3141 0.2135 -0.7557
C -1.6007 -0.3914 -0.7807
C -1.4473 -1.8845 -0.8463
C -2.5780 -2.6850 -0.5967
C -2.5169 -4.0618 -0.6671
C -1.2961 -4.6643 -0.9888
N -1.0828 -6.0291 -1.0892
C 0.1522 -6.2548 -1.3956
S 1.1822 -4.8694 -1.5935
C -0.1718 -3.8596 -1.2303
C -0.2326 -2.4659 -1.1637
S 1.3353 2.2169 -1.0179
H 3.7216 4.3770 0.9910
H 4.1638 3.0233 -0.0875
H 4.9005 3.1535 1.5214
H 0.4996 4.5051 -0.0825
H -1.5408 3.2676 2.3312
H -0.2091 2.7577 3.3993
H 0.2181 1.2032 1.6694
H -0.9806 1.9007 -1.7147
H -2.1525 -0.0290 -1.6566
H -2.1660 -0.1073 0.1099
H -3.5147 -2.2058 -0.3409
H -3.3821 -4.6788 -0.4743
H 0.5567 -7.2464 -1.5308
H 0.6354 -1.8497 -1.3430

Rotational constants (GHz): 0.528, 0.094, 0.086